**Calculated tautomers (gas phase, 298.15 K, ±0.4 to 0.9 kcal/mol)**

tautomer A: tautomer B | ΔH (A to B) (kcal/mol) | ΔG (A to B) (kcal/mol)
- NCCC(O)=CC(O)C1CCC1: NCCC(=O)CC(O)C1CCC1 | -10.6 | -10.8
- NCC=C(O)CC(O)C1CCC1: NCCC(=O)CC(O)C1CCC1 | -8.2 | -8.5
- CN(C)C1N=C(O)C1C(N)=O: CN(C)C1NC(=O)C1C(N)=O | -18.0 | -18.6
- CN(C)C1N=C(O)C1C(=N)O: CN(C)C1NC(=O)C1C(N)=O | -28.6 | -29.7
- CN(C)C1NC(O)=C1C(=N)O: CN(C)C1NC(=O)C1C(N)=O | -34.7 | -34.9
- CN(C)C1NC(=O)C1C(=N)O: CN(C)C1NC(=O)C1C(N)=O | -13.9 | -14.0
- CCC=C(O)C=CCCl: CCCC(=O)C=CCCl | -8.5 | -8.8
- C[Si](C)(C)CC(O)=C(O)C(=O)O: C[Si](C)(C)CC(=O)C(O)C(=O)O | -4.3 | -3.6
- C[Si](C)(C)CC(O)C(=O)C(=O)O: C[Si](C)(C)CC(=O)C(O)C(=O)O | -11.3 | -10.7
- C[Si](C)(C)CC(=O)C(O)=C(O)O: C[Si](C)(C)CC(=O)C(O)C(=O)O | -12.4 | -11.7
- C[Si](C)(C)C=C(O)C(O)=C(O)O: C[Si](C)(C)CC(=O)C(O)C(=O)O | -32.5 | -32.1
- CCC1CCC(C(O)=C2NC=NN2)=NC1: CCC1CCC(C(=O)c2nc[nH]n2)NC1 | -19.6 | -19.3
- CCC1CCC(=C(O)c2nc[nH]n2)NC1: CCC1CCC(C(=O)c2nc[nH]n2)NC1 | -0.3 | -0.4
- CCC1CCC(=C(O)c2ncn[nH]2)NC1: CCC1CCC(C(=O)c2nc[nH]n2)NC1 | 1.6 | 1.1
- CCC1CCC(C(=O)c2nnc[nH]2)NC1: CCC1CCC(C(=O)c2nc[nH]n2)NC1 | -0.2 | -0.2
- Cc1ccc(OC(=O)C=C(O)O)cc1: Cc1ccc(OC(=O)CC(=O)O)cc1 | -7.2 | -8.2
- Cc1ccc(OC(O)=CC(=O)O)cc1: Cc1ccc(OC(=O)CC(=O)O)cc1 | -7.8 | -8.8
- COC(=O)N1CCOC(C(=N)O)C1: COC(=O)N1CCOC(C(N)=O)C1 | -12.7 | -13.0
- COC(=O)N1CCOC(=C(N)O)C1: COC(=O)N1CCOC(C(N)=O)C1 | -25.4 | -25.6
- CC(O)=NCCC(CCN)C(C)(C)C: CC(=O)NCCC(CCN)C(C)(C)C | -16.5 | -15.5
- C=C(O)NCCC(CCN)C(C)(C)C: CC(=O)NCCC(CCN)C(C)(C)C | -29.5 | -29.1
- C=C(O)Oc1cocc1N(C)C: CC(=O)Oc1cocc1N(C)C | -23.4 | -24.7
- COC(=O)c1cccc(C(O)=NCF)c1: COC(=O)c1cccc(C(=O)NCF)c1 | -11.3 | -11.6
- OC(O)=C1CCCC(S)N1: O=C(O)C1CCCC(S)N1 | -25.2 | -24.5
- C=C1C=C(C(F)(F)F)C=C(N(COc2nnon2)B(O)O)N1: Cc1cc(C(F)(F)F)cc(N(COc2nnon2)B(O)O)n1 | -29.4 | -29.2